# Conformers (computed, gas phase, atoms numbered as in the SMILES, hydrogens last, ±0.4 kJ/mol)

## Cc1ccc([SiH2]OCP(C)C)cc1

| conformer | shape | energy above the lowest (kJ/mol) |
| --- | --- | --- |
| 1 | C4-C5-Si6-O7 55°; C5-Si6-O7-C8 54°; Si6-O7-C8-P9 -156°; O7-C8-P9-C10 -50° | 0.0 |
| 2 | C4-C5-Si6-O7 -125°; C5-Si6-O7-C8 56°; Si6-O7-C8-P9 -155°; O7-C8-P9-C10 -50° | 0.0 |
| 3 | C4-C5-Si6-O7 112°; C5-Si6-O7-C8 -56°; Si6-O7-C8-P9 -179°; O7-C8-P9-C10 51° | 1.3 |
| 4 | C4-C5-Si6-O7 121°; C5-Si6-O7-C8 170°; Si6-O7-C8-P9 -168°; O7-C8-P9-C10 51° | 3.9 |
| 5 | C4-C5-Si6-O7 31°; C5-Si6-O7-C8 -171°; Si6-O7-C8-P9 178°; O7-C8-P9-C10 51° | 4.0 |

## CO[C@@]1(F)C[C@@H](P(C)C)Cc2nnsc21

| conformer | shape | energy above the lowest (kJ/mol) |
| --- | --- | --- |
| 1 | C1-O2-C3-F4 -66°; C5-C6-P7-C8 -74° | 0.0 |
| 2 | C1-O2-C3-F4 -65°; C5-C6-P7-C8 174° | 4.3 |
| 3 | C1-O2-C3-F4 -66°; C5-C6-P7-C8 42° | 4.4 |
| 4 | C1-O2-C3-F4 -178°; C5-C6-P7-C8 -73° | 12.0 |

## CO[C@@]1(F)C[C@H](P(C)C)Cc2nnsc21

| conformer | shape | energy above the lowest (kJ/mol) |
| --- | --- | --- |
| 1 | C1-O2-C3-F4 65°; C5-C6-P7-C8 73° | 0.0 |
| 2 | C1-O2-C3-F4 65°; C5-C6-P7-C8 -42° | 3.4 |
| 3 | C1-O2-C3-F4 -65°; C5-C6-P7-C8 173° | 4.0 |
| 4 | C1-O2-C3-F4 -64°; C5-C6-P7-C8 60° | 7.6 |
| 5 | C1-O2-C3-F4 -65°; C5-C6-P7-C8 -97° | 10.2 |

## CN(C)C[C@@](O)(C#N)C(=O)O

| conformer | shape | energy above the lowest (kJ/mol) |
| --- | --- | --- |
| 1 | C1-N2-C4-C5 96°; N2-C4-C5-O6 177°; C4-C5-O6-H20 -137°; C4-C5-C9-O10 133°; C5-C9-O11-H21 11°; hydrogen bond O6-H···O10 2.00 Å; hydrogen bond O11-H···N2 1.71 Å | 0.0 |
| 2 | C1-N2-C4-C5 150°; N2-C4-C5-O6 -36°; C4-C5-O6-H20 22°; C4-C5-C9-O10 -66°; C5-C9-O11-H21 4°; hydrogen bond O6-H···N2 1.92 Å; hydrogen bond O11-H···O6 1.90 Å | 11.1 |
| 3 | C1-N2-C4-C5 -76°; N2-C4-C5-O6 80°; C4-C5-O6-H20 -175°; C4-C5-C9-O10 -173°; C5-C9-O11-H21 10°; hydrogen bond O11-H···N2 1.65 Å | 17.9 |
| 4 | C1-N2-C4-C5 98°; N2-C4-C5-O6 48°; C4-C5-O6-H20 -43°; C4-C5-C9-O10 107°; C5-C9-O11-H21 179°; hydrogen bond O6-H···N2 2.13 Å | 22.5 |
| 5 | C1-N2-C4-C5 145°; N2-C4-C5-O6 -41°; C4-C5-O6-H20 30°; C4-C5-C9-O10 -48°; C5-C9-O11-H21 179°; hydrogen bond O6-H···N2 1.99 Å | 23.1 |